Computed reaction enthalpies from bond strengths (gas phase, 298.15 K, bond dissociation enthalpies in kcal/mol, machine-learned potential, ±0.5 kcal/mol)

C=CC(N)C(=O)NCC(=O)O + C -> CNCC(=O)O + C=CC(N)C=O; broken N-C in C=CC(N)C(=O)NCC(=O)O 98.2, C-H in C 104.7; formed N-C in CNCC(=O)O 81.8, C-H in C=CC(N)C=O 89.0; ΔH 202.9 - 170.8 = 32.1 kcal/mol